Effects of one substituent (calculated, isolated molecules, 298.15 K, ±0.5 kcal/mol):

**Bond dissociation enthalpy**

substituent,molecule,product,bond dissociation enthalpy (kcal/mol)
H,CC(=O)NCC(=O)OC(C)=O,[CH2]C(=O)OC(=O)CNC(C)=O + [H],97.8
trifluoromethyl,CC(=O)NCC(=O)OC(=O)CC(F)(F)F,CC(=O)NCC(=O)OC(=O)[CH]C(F)(F)F + [H],100.6
cyclopropyl,CC(=O)NCC(=O)OC(=O)CC1CC1,CC(=O)NCC(=O)OC(=O)[CH]C1CC1 + [H],89.7
oxiranyl,CC(=O)NCC(=O)OC(=O)CC1CO1,CC(=O)NCC(=O)OC(=O)[CH]C1CO1 + [H],93.2
4-chlorophenyl,CC(=O)NCC(=O)OC(=O)Cc1ccc(Cl)cc1,CC(=O)NCC(=O)OC(=O)[CH]c1ccc(Cl)cc1 + [H],86.3
4-pyridyl,CC(=O)NCC(=O)OC(=O)Cc1ccncc1,CC(=O)NCC(=O)OC(=O)[CH]c1ccncc1 + [H],87.8

substituent,molecule,product,bond dissociation enthalpy (kcal/mol)
cyano,C#CCOC(=O)C(O)C#N,C#CCOC(=O)C([O])C#N + [H],112.5
aminomethyl,C#CCOC(=O)C(O)CN,C#CCOC(=O)C([O])CN + [H],110.3
phenyl,C#CCOC(=O)C(O)c1ccccc1,C#CCOC(=O)C([O])c1ccccc1 + [H],110.3
acetyl,C#CCOC(=O)C(O)C(C)=O,C#CCOC(=O)C([O])C(C)=O + [H],108.5
formyl,C#CCOC(=O)C(O)C=O,C#CCOC(=O)C([O])C=O + [H],109.8
nitro,C#CCOC(=O)C(O)[N+](=O)[O-],C#CCOC(=O)C([O])[N+](=O)[O-] + [H],111.3
methyl,C#CCOC(=O)C(C)O,C#CCOC(=O)C(C)[O] + [H],110.0
ethyl,C#CCOC(=O)C(O)CC,C#CCOC(=O)C([O])CC + [H],110.4
acetoxy,C#CCOC(=O)C(O)OC(C)=O,C#CCOC(=O)C([O])OC(C)=O + [H],108.8
isopropyl,C#CCOC(=O)C(O)C(C)C,C#CCOC(=O)C([O])C(C)C + [H],110.6
methylthio,C#CCOC(=O)C(O)SC,C#CCOC(=O)C([O])SC + [H],105.6
carbamoyl,C#CCOC(=O)C(O)C(N)=O,C#CCOC(=O)C([O])C(N)=O + [H],110.0

**Deprotonation enthalpy**

substituent,molecule,product,deprotonation enthalpy (kcal/mol)
dimethylphosphino,CP(C)NC(=S)NCO,CP(C)NC(=S)[N-]CO,338.5
H,NC(=S)NCO,NC(=S)[N-]CO,341.3
methylsulfinyl,CS(=O)NC(=S)NCO,CS(=O)NC(=S)[N-]CO,330.5
4-nitrophenyl,O=[N+]([O-])c1ccc(NC(=S)NCO)cc1,O=[N+]([O-])c1ccc(NC(=S)[N-]CO)cc1,323.3
4-(trifluoromethyl)phenyl,OCNC(=S)Nc1ccc(C(F)(F)F)cc1,OC[N-]C(=S)Nc1ccc(C(F)(F)F)cc1,327.7
2-thienyl,OCNC(=S)Nc1cccs1,OC[N-]C(=S)Nc1cccs1,333.0
chloro,OCNC(=S)NCl,OC[N-]C(=S)NCl,334.0
fluoro,OCNC(=S)NF,OC[N-]C(=S)NF,334.5